# Reaction enthalpies from bond strengths (computed, isolated molecules, 298.15 K, bond dissociation enthalpies in kJ/mol, machine-learned potential, ±2 kJ/mol)

O=CCCC(=O)C1CO1 + methane, C → acetaldehyde, CC=O + CCC(=O)C1CO1; broken C-C in O=CCCC(=O)C1CO1 359.5, C-H in methane, C 438.0; formed C-C in acetaldehyde, CC=O 353.0, C-H in CCC(=O)C1CO1 425.2; ΔH 797.5 - 778.2 = 19.3 kJ/mol

OCc1nccc(Br)n1 + chloromethane, CCl → methane, C + OCc1nc(Cl)cc(Br)n1; broken H-C in OCc1nccc(Br)n1 450.6, C-Cl in chloromethane, CCl 349.7; formed H-C in methane, C 438.0, C-Cl in OCc1nc(Cl)cc(Br)n1 385.8; ΔH 800.3 - 823.8 = -23.5 kJ/mol

NCCC(=O)CC(O)OC(F)(F)F + methane, C → CCCN + O=CCC(O)OC(F)(F)F; broken C-C in NCCC(=O)CC(O)OC(F)(F)F 366.0, C-H in methane, C 438.0; formed C-C in CCCN 375.2, C-H in O=CCC(O)OC(F)(F)F 378.9; ΔH 804.0 - 754.1 = 49.9 kJ/mol